Calculated enthalpies of isomers (gas phase, 298.15 K)

C12H14N6O5 (±0.014 eV)

isomer: enthalpy above the lowest of these (eV)
CC(C)(c1nnno1)[C@H](C[C@H](O)c1ccc(C=O)nn1)[N+](=O)[O-]: 0.000
CC(C)(c1nnno1)[C@H](C[C@@H](O)c1ccc(C=O)nn1)[N+](=O)[O-]: 0.094

C10H21NS (±0.01 eV)

CS[C@H]1CCC[C@H](C(C)(C)C)N1: 0.000
CS[C@H]1CCC[C@@H](C(C)(C)C)N1: 0.069

C9H15F3 (±0.01 eV)

CC(C)(C)[C@H]1CC[C@@H]1C(F)(F)F: 0.000
CC(C)(C)[C@H]1CC[C@H]1C(F)(F)F: 0.192

C15H27N6OP (±0.014 eV)

CC(=O)N[C@H]1[C@H](CN)CCC[C@@]1(Nc1nncnc1C)P(C)C: 0.000
CC(=O)N[C@H]1[C@H](CN)CCC[C@]1(Nc1nncnc1C)P(C)C: 0.098
CC(=O)N[C@H]1[C@@H](CN)CCC[C@@]1(Nc1nncnc1C)P(C)C: 0.189
CC(=O)N[C@H]1[C@@H](CN)CCC[C@]1(Nc1nncnc1C)P(C)C: 0.237

C10H14N4O (±0.011 eV)

O[C@H]1C[C@@H]2CC[C@]2(/C=N/c2c[nH]nn2)C1: 0.000
O[C@H]1C[C@@H]2CC[C@]2(/C=N\c2c[nH]nn2)C1: 0.200
O[C@H]1C[C@H]2CC[C@]2(/C=N/c2c[nH]nn2)C1: 0.933
O[C@H]1C[C@H]2CC[C@]2(/C=N\c2c[nH]nn2)C1: 1.253

C10H13NO4S (±0.03 eV)

CS(=O)(=O)C[C@H](C(=O)O)c1ccc(N)cc1: 0.000
CS(=O)(=O)CN(C=O)COc1ccccc1: 1.148
CS(=O)(=O)CCCc1ccc([N+](=O)[O-])cc1: 3.276
COc1ccc([C@H](CS(C)(=O)=O)N=O)cc1: 3.507
COc1ccc(C[C@H](N=O)S(C)(=O)=O)cc1: 3.698

C4H11BNO2P (±0.008 eV)

CP(C)[N@]1C[C@@H]1B(O)O: 0.000
CP(C)[N@]1C[C@H]1B(O)O: 0.000

C13H16 (±0.01 eV)

c1ccc(C[C@@H]2[C@H]3CCC[C@H]32)cc1: 0.000
c1ccc(C[C@H]2[C@H]3CCC[C@H]32)cc1: 0.171